## Calculated tautomers (gas phase, 298.15 K, ±0.3 kcal/mol)

tautomer A	tautomer B	ΔH (A to B) (kcal/mol)	ΔG (A to B) (kcal/mol)
COCNC=C(O)O	COCNCC(=O)O	-20.8	-21.1
CONC=C(O)O	CONCC(=O)O	-24.5	-25.3
CSNC=C(O)O	CSNCC(=O)O	-23.5	-23.3
NCNC=C(O)O	NCNCC(=O)O	-20.9	-21.0
NNC=C(O)O	NNCC(=O)O	-24.6	-24.7
OC(O)=CNC(F)(F)F	O=C(O)CNC(F)(F)F	-25.7	-25.1
OC(O)=CNC1CC1	O=C(O)CNC1CC1	-23.7	-23.6
OC(O)=CNC1CCC1	O=C(O)CNC1CCC1	-21.6	-21.5